Distorted molecules: computed positions (Å) and forces (meV/Å, ±9); atoms in the order of the SMILES, hydrogens last

O=C(O)N(c1ccco1)C(F)(F)F

Energy above the relaxed shape: 386 meV

O1: at (-1.524, 1.659, 2.093); force (-718, 536, 188)
C2: at (-0.759, 0.891, 1.592); force (710, 808, 4204)
O3: at (0.223, 0.288, 2.330); force (-168, -157, -918)
N4: at (-0.748, 0.577, 0.321); force (502, -1898, -3455)
C5: at (0.192, -0.290, -0.246); force (2014, 2107, 15)
C6: at (0.301, -1.596, -0.407); force (-162, -1260, -249)
C7: at (1.587, -1.841, -0.991); force (-162, -1872, -565)
C8: at (2.173, -0.652, -1.139); force (774, 954, 105)
O9: at (1.388, 0.343, -0.679); force (-1450, -240, 494)
C10: at (-1.672, 1.181, -0.562); force (-1192, 1775, -43)
F11: at (-1.528, 2.515, -0.597); force (81, -310, 216)
F12: at (-2.955, 0.969, -0.189); force (1076, -356, -611)
F13: at (-1.454, 0.770, -1.800); force (-419, -478, 325)
H14: at (0.147, 0.648, 3.222); force (-196, 52, -184)
H15: at (-0.461, -2.305, -0.161); force (-100, -252, 57)
H16: at (1.973, -2.805, -1.358); force (-258, 743, 487)
H17: at (3.157, -0.342, -1.473); force (-331, -153, -64)

CC(C)N(C(=O)O)c1cccs1

Energy above the relaxed shape: 6830 meV

C1: at (2.112, 0.985, 0.151); force (-5444, -6624, 8451)
C2: at (0.554, 1.284, 0.847); force (7157, 1690, -4679)
C3: at (0.567, 0.676, 2.142); force (-5440, 348, 631)
N4: at (-0.262, 0.724, -0.171); force (-5402, 6018, 1706)
C5: at (-1.543, 1.634, -0.124); force (72, -5598, -5506)
O6: at (-1.715, 2.675, 0.330); force (377, 3088, 2682)
O7: at (-2.474, 1.132, -1.080); force (9074, -5583, 1439)
C8: at (-0.237, -0.482, -0.750); force (-2161, -3939, 2301)
C9: at (-0.699, -1.744, -0.244); force (-1847, 8616, 10111)
C10: at (-0.475, -2.823, -0.869); force (-384, -6936, -2953)
C11: at (-0.101, -2.541, -2.107); force (2726, 1450, -6616)
S12: at (0.077, -0.773, -2.290); force (1736, -1846, -4276)
H13: at (2.193, 1.090, -0.745); force (833, 2744, -10247)
H14: at (2.855, 1.182, 0.757); force (3704, 2096, 2758)
H15: at (2.305, -0.233, 0.108); force (-1044, 2267, 534)
H16: at (0.607, 2.474, 0.769); force (-924, -2729, 522)
H17: at (1.309, 1.065, 2.719); force (1792, 1064, 1905)
H18: at (-0.528, 0.985, 2.499); force (2223, -945, 364)
H19: at (0.623, -0.380, 2.072); force (89, -980, 9)
H20: at (-3.192, 1.578, -1.124); force (-7187, 5155, 30)
H21: at (-1.147, -1.591, 0.901); force (1140, -960, -2983)
H22: at (-0.760, -3.862, -0.741); force (65, 259, 1030)
H23: at (0.246, -3.158, -3.083); force (-1158, 1344, 2788)

CC#CCC[N+](C)(C)[O-]

Energy above the relaxed shape: 528 meV

C1: at (0.092, 1.999, 3.330); force (15, -17, -25)
C2: at (0.509, 1.002, 2.347); force (-2, -2, -1)
C3: at (0.864, 0.185, 1.532); force (-4, 20, 20)
C4: at (1.279, -0.816, 0.550); force (24, -1, 13)
C5: at (0.149, -1.357, -0.312); force (12, -36, -16)
N6: at (-0.049, -0.538, -1.557); force (-222, -83, 155)
C7: at (-1.082, -1.205, -2.385); force (-16, -25, -8)
C8: at (-0.508, 0.838, -1.230); force (-2808, -183, 1751)
O9: at (1.119, -0.473, -2.262); force (-34, 133, 22)
H10: at (-0.408, 1.526, 4.173); force (-6, -2, 10)
H11: at (0.953, 2.546, 3.710); force (2, 3, 3)
H12: at (-0.595, 2.717, 2.886); force (-3, 2, -2)
H13: at (1.737, -1.654, 1.075); force (-11, 8, -9)
H14: at (2.029, -0.417, -0.137); force (-2, -3, 6)
H15: at (0.417, -2.340, -0.689); force (-1, 16, 3)
H16: at (-0.794, -1.408, 0.233); force (-1, 3, -6)
H17: at (-0.697, -2.186, -2.643); force (3, 6, 1)
H18: at (-2.023, -1.280, -1.840); force (27, 6, -13)
H19: at (-1.194, -0.611, -3.285); force (-10, 1, -5)
H20: at (-1.616, 0.800, -0.537); force (3339, 144, -2085)
H21: at (0.278, 1.324, -0.667); force (-122, 3, 149)
H22: at (-0.649, 1.345, -2.178); force (-181, 7, 37)